Reaction enthalpies from bond strengths (calculated, isolated molecules, 298.15 K, bond dissociation enthalpies in kcal/mol, machine-learned potential, ±0.5 kcal/mol)

C#Cc1nccc(S)n1 + ammonia (N) → Nc1nccc(S)n1 + acetylene (C#C)
Broken: C-C in C#Cc1nccc(S)n1 132.9, N-H in ammonia (N) 107.2
Formed: C-N in Nc1nccc(S)n1 111.6, C-H in acetylene (C#C) 133.2
ΔH = 240.1 - 244.8 = -4.7 kcal/mol